## Computed heats of reaction (gas phase, 298.15 K, ±0.8 kcal/mol)

| reaction | type | ΔH (kcal/mol) |
| --- | --- | --- |
| CSCOc1cc(O)cc([N+](=O)[O-])c1 + water, O -> CSCOc1cccc(O)c1 + nitric acid, O[N+](=O)[O-] | reverse of the nitration of the aromatic ring with nitric acid | 30.5 |
| Oc1cccc(OCSCCl)c1 + hydrogen chloride, Cl -> CSCOc1cccc(O)c1 + chlorine, ClCl | reverse of the chlorination of a saturated carbon | 27.5 |
| CSCOc1cc(OC(C)=O)ccc1Cl + hydrogen chloride, Cl -> CSCOc1cccc(OC(C)=O)c1 + chlorine, ClCl | reverse of the chlorination of the aromatic ring | 27.5 |
| CSCOc1cccc(OC(=O)CCl)c1 + hydrogen chloride, Cl -> CSCOc1cccc(OC(C)=O)c1 + chlorine, ClCl | reverse of the chlorination of a saturated carbon | 22.0 |
| CSCOc1cc(SC)ccc1Cl + hydrogen chloride, Cl -> CSCOc1cccc(SC)c1 + chlorine, ClCl | reverse of the chlorination of the aromatic ring | 27.3 |
| CSc1cccc(OC(Cl)SC)c1 + hydrogen chloride, Cl -> CSCOc1cccc(SC)c1 + chlorine, ClCl | reverse of the chlorination of a saturated carbon | 28.9 |
| CS(=O)COc1cccc([N+](=O)[O-])c1 + water, O -> CSCOc1cccc([N+](=O)[O-])c1 + hydrogen peroxide, OO | reverse of the oxidation of the sulfur atom with hydrogen peroxide | 49.0 |
| CSCOc1cc([N+](=O)[O-])cc([N+](=O)[O-])c1 + water, O -> CSCOc1cccc([N+](=O)[O-])c1 + nitric acid, O[N+](=O)[O-] | reverse of the nitration of the aromatic ring with nitric acid | 27.6 |
| ClCSc1cccc(OCBr)c1 + hydrogen chloride, Cl -> CSc1cccc(OCBr)c1 + chlorine, ClCl | reverse of the chlorination of a saturated carbon | 26.4 |
| CSc1cccc(OCCl)c1 + hydrogen bromide, Br -> CSc1cccc(OCBr)c1 + hydrogen chloride, Cl | reverse of the exchange of bromine for chlorine | -1.7 |
| CSc1cccc(OCC(C)(C)C)c1[N+](=O)[O-] + water, O -> CSc1cccc(OCC(C)(C)C)c1 + nitric acid, O[N+](=O)[O-] | reverse of the nitration of the aromatic ring with nitric acid | 23.8 |
| CSc1cc(Cl)cc(OCC(C)(C)C)c1 + hydrogen chloride, Cl -> CSc1cccc(OCC(C)(C)C)c1 + chlorine, ClCl | reverse of the chlorination of the aromatic ring | 29.5 |
| CS(=O)c1cccc(OCC(F)(F)F)c1 + water, O -> CSc1cccc(OCC(F)(F)F)c1 + hydrogen peroxide, OO | reverse of the oxidation of the sulfur atom with hydrogen peroxide | 51.0 |
| CSc1ccc([N+](=O)[O-])c(OCC(F)(F)F)c1 + water, O -> CSc1cccc(OCC(F)(F)F)c1 + nitric acid, O[N+](=O)[O-] | reverse of the nitration of the aromatic ring with nitric acid | 25.0 |
| acetaldehyde, CC=O + COc1cccc(SC)c1 -> CSc1cccc(OCC=O)c1 + methane, C | reverse of the exchange of groups with methane | -1.8 |
| CSc1cccc(OCC(O)C#N)c1 -> CSc1cccc(OCC=O)c1 + hydrogen cyanide, C#N | reverse of the addition of hydrogen cyanide to the carbonyl group | 15.3 |